Calculated tautomeric equilibria (isolated molecules, 298.15 K, ±0.4 kcal/mol):

tautomer A	tautomer B	ΔH (A to B) (kcal/mol)	ΔG (A to B) (kcal/mol)
O=C(NCCO)OCF	OCCN=C(O)OCF	18.1	18.7
O=C(NCCO)OCS	OCCN=C(O)OCS	20.2	20.7
O=C(NCCl)OCO	OCOC(O)=NCCl	18.6	19.2
O=C(NCCl)OCS	OC(=NCCl)OCS	19.2	19.6
O=C(NCF)OCCl	OC(=NCF)OCCl	16.1	16.6
O=C(NCF)OCF	OC(=NCF)OCF	19.3	19.7
O=C(NCF)OCO	OCOC(O)=NCF	19.4	19.7
O=C(NCF)OCS	OC(=NCF)OCS	20.0	20.0